# Enthalpies of homolysis (calculated, isolated molecules, 298.15 K, machine-learned potential, ±2 kJ/mol)

## COC(=N)CC1CCC1

| bond | radicals formed | enthalpy of homolysis (kJ/mol) |
| --- | --- | --- |
| C-O | [CH3] + N=C([O])CC1CCC1 | 324.8 |
| C-C | [CH2]C(=N)OC + [CH]1CCC1 | 350.7 |
| C-C | CO[C]=N + [CH2]C1CCC1 | 388.7 |
| C-H | COC(=N)[CH]C1CCC1 + [H] | 389.9 |
| C-O | C[O] + N=[C]CC1CCC1 | 406.5 |
| N-H | COC(=[N])CC1CCC1 + [H] | 406.8 |
| C-H | COC(=N)C[C]1CCC1 + [H] | 409.2 |
| C-H | [CH2]OC(=N)CC1CCC1 + [H] | 411.3 |
| C-H | COC(=N)CC1C[CH]C1 + [H] | 416.0 |
| C-H | COC(=N)CC1[CH]CC1 + [H] | 417.4 |

## COC(=N)CC1CO1

| bond | radicals formed | enthalpy of homolysis (kJ/mol) |
| --- | --- | --- |
| C-O | [CH3] + N=C([O])CC1CO1 | 331.2 |
| C-C | [CH2]C(=N)OC + [CH]1CO1 | 376.7 |
| C-C | CO[C]=N + [CH2]C1CO1 | 385.2 |
| C-H | COC(=N)[CH]C1CO1 + [H] | 389.5 |
| C-O | C[O] + N=[C]CC1CO1 | 412.3 |
| N-H | COC(=[N])CC1CO1 + [H] | 414.5 |
| C-H | [CH2]OC(=N)CC1CO1 + [H] | 415.1 |
| C-H | COC(=N)C[C]1CO1 + [H] | 429.8 |
| C-H | COC(=N)CC1[CH]O1 + [H] | 434.8 |